# Bond dissociation enthalpies, computed (isolated molecules, 298.15 K, machine-learned potential, ±0.5 kcal/mol)

## N#CCC=CC(=O)C[SiH3]

bond	radicals formed	bond dissociation enthalpy (kcal/mol)
C-C	[C]#N + [CH2]C=CC(=O)C[SiH3]	103.2
C-C	[CH2]C#N + [CH]=CC(=O)C[SiH3]	93.5
C-C	[CH]=CCC#N + O=[C]C[SiH3]	96.9
C-C	N#CCC=C[C]=O + [CH2][SiH3]	83.6
C-Si	[CH2]C(=O)C=CCC#N + [SiH3]	81.4
C-H	N#C[CH]C=CC(=O)C[SiH3] + hydrogen atom ([H])	79.9
C-H	N#CC[C]=CC(=O)C[SiH3] + hydrogen atom ([H])	110.6
C-H	N#CCC=[C]C(=O)C[SiH3] + hydrogen atom ([H])	111.1
C-H	N#CCC=CC(=O)[CH][SiH3] + hydrogen atom ([H])	93.9
Si-H	N#CCC=CC(=O)C[SiH2] + hydrogen atom ([H])	92.9

## CC(=O)c1ncccc1CO

bond	radicals formed	bond dissociation enthalpy (kcal/mol)
C-C	methyl radical ([CH3]) + O=[C]c1ncccc1CO	89.2
C-C	acetyl radical (C[C]=O) + OCc1[c]nccc1	94.7
C-C	CC(=O)c1[c]cccn1 + [CH2]O	102.5
C-O	[CH2]c1cccnc1C(C)=O + hydroxyl radical ([OH])	84.5
C-H	[CH2]C(=O)c1ncccc1CO + hydrogen atom ([H])	95.7
C-H	CC(=O)c1n[c]ccc1CO + hydrogen atom ([H])	107.8
C-H	CC(=O)c1nc[c]cc1CO + hydrogen atom ([H])	113.4
C-H	CC(=O)c1ncc[c]c1CO + hydrogen atom ([H])	112.5
C-H	CC(=O)c1ncccc1[CH]O + hydrogen atom ([H])	77.8
O-H	CC(=O)c1ncccc1C[O] + hydrogen atom ([H])	106.3

## C=Cc1cc(SC)[nH]n1

bond	radicals formed	bond dissociation enthalpy (kcal/mol)
C-C	vinyl radical ([CH]=C) + CSc1c[c]n[nH]1	121.8
C-S	C=Cc1c[c][nH]n1 + C[S]	92.9
C-S	C=Cc1cc([S])[nH]n1 + methyl radical ([CH3])	62.9
C-H	[CH]=Cc1cc(SC)[nH]n1 + hydrogen atom ([H])	112.2
C-H	C=[C]c1cc(SC)[nH]n1 + hydrogen atom ([H])	107.6
C-H	C=Cc1[c]c(SC)[nH]n1 + hydrogen atom ([H])	120.6
C-H	[CH2]Sc1cc(C=C)n[nH]1 + hydrogen atom ([H])	95.5
N-H	C=CC1=N[N]C(SC)=C1 + hydrogen atom ([H])	94.4